# Bonds broken and formed (calculated, isolated molecules, 298.15 K, bond dissociation enthalpies in kcal/mol, from a machine-learned potential, ±0.5 kcal/mol)

COC1CC(S)CCC1C + Cl -> COC1(Cl)CC(S)CCC1C + [H][H]; broken C-H in COC1CC(S)CCC1C 95.4, Cl-H in Cl 103.0; formed C-Cl in COC1(Cl)CC(S)CCC1C 85.2, H-H in [H][H] 104.1; ΔH 198.4 - 189.3 = 9.1 kcal/mol